Computed reaction energies (isolated molecules, 298.15 K, ±3 kJ/mol):

reaction,ΔH (kJ/mol)
c1cc2c(cn1)CCN2 + O[N+](=O)[O-] = O=[N+]([O-])c1cc2c(cn1)CCN2 + O,-126.4
c1cc2c(cn1)CCN2 + O[N+](=O)[O-] = O=[N+]([O-])c1cncc2c1NCC2 + O,-137.2
c1cc2c(cn1)CCN2 + ClCl = ClC1Cc2cnccc2N1 + Cl,-142.5
c1cc2c(cn1)CCN2 + ClCl = ClC1CNc2ccncc21 + Cl,-119.4
c1cc2c(cn1)CCN2 + ClCl = Clc1nccc2c1CCN2 + Cl,-135.3
c1cc2c(cn1)CCN2 + ClCl = Clc1cncc2c1NCC2 + Cl,-124.1
c1cc2c(cn1)CCO2 + O[N+](=O)[O-] = O=[N+]([O-])c1cncc2c1OCC2 + O,-103.9
c1cc2c(cn1)CCO2 + ClCl = ClC1Cc2cnccc2O1 + Cl,-132.7
c1cc2c(cn1)CCO2 + ClCl = Clc1cncc2c1OCC2 + Cl,-113.4
c1cc2c(cn1)CCO2 + ClCl = ClC1COc2ccncc21 + Cl,-120.8
c1cc2c(cn1)CCO2 + ClCl = Clc1cc2c(cn1)CCO2 + Cl,-128.5
c1cc2c(cn1)CCO2 + O[N+](=O)[O-] = O=[N+]([O-])c1nccc2c1CCO2 + O,-125.1
c1cc2c(cn1)CCS2 + ClCl = ClC1CSc2ccncc21 + Cl,-120.8
c1cc2c(cn1)CCS2 + ClCl = Clc1nccc2c1CCS2 + Cl,-132.9
c1cc2c(cn1)CCS2 + ClCl = ClC1Cc2cnccc2S1 + Cl,-119.7
c1cc2c(cn1)CCS2 + O[N+](=O)[O-] = O=[N+]([O-])c1nccc2c1CCS2 + O,-120.8
c1cc2c(cn1)CCS2 + OO = O=S1CCc2cnccc21 + O,-192.4
c1cc2c(cn1)CCS2 + ClCl = Clc1cncc2c1SCC2 + Cl,-120.0
c1cc2c(cn1)CCS2 + O[N+](=O)[O-] = O=[N+]([O-])c1cc2c(cn1)CCS2 + O,-120.7
c1cc2c(cn1)OCN2 + ClCl = Clc1cc2c(cn1)OCN2 + Cl,-128.3
c1cc2c(cn1)OCN2 + O[N+](=O)[O-] = O=[N+]([O-])c1cncc2c1NCO2 + O,-133.4
c1cc2c(cn1)OCN2 + O[N+](=O)[O-] = O=[N+]([O-])c1cc2c(cn1)OCN2 + O,-125.5
c1cc2c(cn1)OCN2 + ClCl = ClC1Nc2ccncc2O1 + Cl,-151.7
c1cc2c(nn1)CC2 + ClCl = ClC1Cc2ccnnc21 + Cl,-114.7
c1cc2c(nn1)CC2 + ClCl = Clc1cc2c(nn1)CC2 + Cl,-122.4
c1cc2c(nn1)CC2 + ClCl = ClC1Cc2nnccc21 + Cl,-116.4
c1cc2c(nn1)CC2 + O[N+](=O)[O-] = O=[N+]([O-])c1cnnc2c1CC2 + O,-111.5
c1cc2c(nn1)CC2 + O[N+](=O)[O-] = O=[N+]([O-])c1cc2c(nn1)CC2 + O,-110.1
c1cc2c(nn1)CC2 + ClCl = Clc1cnnc2c1CC2 + Cl,-122.0
c1cc2c(nn1)CCC2 + ClCl = Clc1cc2c(nn1)CCC2 + Cl,-123.0
c1cc2c(nn1)CCC2 + ClCl = Clc1cnnc2c1CCC2 + Cl,-123.7
c1cc2c(nn1)CCC2 + O[N+](=O)[O-] = O=[N+]([O-])c1cnnc2c1CCC2 + O,-112.7
c1cc2c(nn1)CCC2 + ClCl = ClC1Cc2ccnnc2C1 + Cl,-125.3
c1cc2c(nn1)CCC2 + ClCl = ClC1CCc2ccnnc21 + Cl,-121.2
c1cc2c(nn1)CCC2 + O[N+](=O)[O-] = O=[N+]([O-])c1cc2c(nn1)CCC2 + O,-111.3
c1cc2c(nn1)CCN2 + O[N+](=O)[O-] = O=[N+]([O-])c1cnnc2c1NCC2 + O,-131.9
c1cc2c(nn1)CCN2 + ClCl = Clc1cc2c(nn1)CCN2 + Cl,-124.6
c1cc2c(nn1)CCN2 + ClCl = ClC1Cc2nnccc2N1 + Cl,-138.9
c1cc2c(nn1)CCN2 + ClCl = ClC1CNc2ccnnc21 + Cl,-115.7
c1cc2c(nn1)CCN2 + O[N+](=O)[O-] = O=[N+]([O-])c1cc2c(nn1)CCN2 + O,-113.8
c1cc2c(nn1)CCN2 + ClCl = Clc1cnnc2c1NCC2 + Cl,-123.0
c1cc2c(nn1)NC2 + ClCl = Clc1cc2c(nn1)NC2 + Cl,-121.1
c1cc2c(nn1)NC2 + ClCl = Clc1cnnc2c1CN2 + Cl,-120.6
c1cc2c(nn1)NC2 + ClCl = ClC1Nc2nnccc21 + Cl,-118.3
c1cc2c(nn1)NC2 + O[N+](=O)[O-] = O=[N+]([O-])c1cnnc2c1CN2 + O,-110.5
c1cc2c(nn1)NC2 + O[N+](=O)[O-] = O=[N+]([O-])c1cc2c(nn1)NC2 + O,-112.7